Calculated positions (Å) and forces (eV/Å, ±0.009), a distorted molecule. Atoms in the order of the SMILES, hydrogens last

CSCO/C=C\c1ccc([N+](=O)[O-])cc1

Energy above the relaxed shape: 1.158 eV

{"atoms": ["C", "S", "C", "O", "C", "C", "C", "C", "C", "C", "N", "O", "O", "C", "C", "H", "H", "H", "H", "H", "H", "H", "H", "H", "H", "H"],
 "positions": [[-0.329, 2.561, -3.034], [0.06, 1.196, -4.144], [1.389, 0.455, -3.193], [0.995, -0.009, -1.91], [0.157, -1.074, -1.921], [-0.422, -1.578, -0.823], [-0.329, -1.12, 0.559], [-1.072, -1.809, 1.529], [-1.04, -1.441, 2.863], [-0.252, -0.362, 3.231], [-0.284, -0.041, 4.736], [0.495, 0.995, 4.936], [-0.869, -0.612, 5.436], [0.496, 0.348, 2.305], [0.457, -0.032, 0.972], [-1.143, 3.117, -3.492], [-0.65, 2.183, -2.068], [0.53, 3.217, -2.916], [1.783, -0.365, -3.796], [2.173, 1.182, -3.005], [-0.027, -1.516, -2.893], [-1.048, -2.442, -0.997], [-1.682, -2.649, 1.225], [-1.608, -1.97, 3.613], [1.097, 1.181, 2.634], [1.041, 0.51, 0.248]],
 "forces": [[0.005, 0.012, -0.017], [0.004, 0.004, -0.001], [-0.007, -0.028, 0.009], [0.032, 0.04, -0.005], [-0.03, -0.053, -0.053], [0.003, 0.011, 0.006], [-0.039, -0.028, 0.056], [-0.023, -0.073, -0.105], [0.145, 0.158, -0.146], [-0.748, -0.747, 0.893], [9.981, 9.988, -11.086], [-1.841, -2.173, 0.693], [-7.434, -7.164, 9.316], [0.093, 0.209, 0.378], [-0.086, -0.102, 0.045], [0.0, 0.0, 0.008], [-0.002, -0.006, 0.013], [-0.001, -0.004, -0.005], [0.0, 0.012, 0.005], [-0.004, 0.006, 0.002], [0.003, 0.014, 0.023], [-0.003, -0.009, -0.003], [-0.013, -0.02, -0.024], [-0.04, -0.05, 0.001], [-0.011, -0.017, -0.005], [0.019, 0.023, 0.002]]}